Deprotonation enthalpies (computed, isolated molecules, 298.15 K, ±0.02 eV)

CCCC=CC[N+](=O)[O-]

| ion formed | atom | deprotonation enthalpy (eV) |
| --- | --- | --- |
| CCCC=C[CH-][N+](=O)[O-] | C | 14.940 |

C=C(C)C(CO)=NO

| ion formed | atom | deprotonation enthalpy (eV) |
| --- | --- | --- |
| C=C(C)C(CO)=N[O-] | O | 14.985 |

O=C(S)CC1CC1

| ion formed | atom | deprotonation enthalpy (eV) |
| --- | --- | --- |
| O=C([S-])CC1CC1 | S | 14.558 |
| O=C(S)[CH-]C1CC1 | C | 15.498 |

C#CC1=CC2CCC1C2

| ion formed | atom | deprotonation enthalpy (eV) |
| --- | --- | --- |
| [C-]#CC1=CC2CCC1C2 | C | 16.190 |

CC(=O)CCC[N+](=O)[O-]

| ion formed | atom | deprotonation enthalpy (eV) |
| --- | --- | --- |
| CC(=O)CC[CH-][N+](=O)[O-] | C | 15.196 |
| CC(=O)[CH-]CC[N+](=O)[O-] | C | 15.359 |
| [CH2-]C(=O)CCC[N+](=O)[O-] | C | 15.532 |

C#CC(N)(C#N)CF

| ion formed | atom | deprotonation enthalpy (eV) |
| --- | --- | --- |
| [C-]#CC(N)(C#N)CF | C | 15.574 |
| C#CC([NH-])(C#N)CF | N | 15.842 |

COC1C(F)CC1C#N

| ion formed | atom | deprotonation enthalpy (eV) |
| --- | --- | --- |
| COC1[C-](C#N)CC1F | C | 15.759 |

CS(=O)(=O)CNCO

| ion formed | atom | deprotonation enthalpy (eV) |
| --- | --- | --- |
| [CH2-]S(=O)(=O)CNCO | C | 15.475 |
| CS(=O)(=O)CNC[O-] | O | 15.483 |
| CS(=O)(=O)C[N-]CO | N | 15.585 |
| CS(=O)(=O)[CH-]NCO | C | 15.666 |

CC=C=CC(C)=O

| ion formed | atom | deprotonation enthalpy (eV) |
| --- | --- | --- |
| [CH2-]C(=O)C=C=CC | C | 15.927 |

CC#CCN

| ion formed | atom | deprotonation enthalpy (eV) |
| --- | --- | --- |
| CC#CC[NH-] | N | 17.134 |

CS(=O)(=O)c1nncs1

| ion formed | atom | deprotonation enthalpy (eV) |
| --- | --- | --- |
| [CH2-]S(=O)(=O)c1nncs1 | C | 15.273 |